Length of the N-S bond by substituent, calculated (isolated molecules):

substituent: molecule; length of the N-S bond (Å)
methyl: CCNS(=O)(=O)CCN; 1.630
H: CNS(=O)(=O)CCN; 1.631
methylthio: CSCNS(=O)(=O)CCN; 1.633
formyl: NCCS(=O)(=O)NCC=O; 1.635
methoxycarbonyl: COC(=O)CNS(=O)(=O)CCN; 1.636
acetamido: CC(=O)NCNS(=O)(=O)CCN; 1.636
carboxy: NCCS(=O)(=O)NCC(=O)O; 1.637
benzyl: NCCS(=O)(=O)NCCc1ccccc1; 1.637
mercapto: NCCS(=O)(=O)NCS; 1.637
ethynyl: C#CCNS(=O)(=O)CCN; 1.637
trifluoromethyl: NCCS(=O)(=O)NCC(F)(F)F; 1.637
methoxy: COCNS(=O)(=O)CCN; 1.638
methylsulfonyl: CS(=O)(=O)CNS(=O)(=O)CCN; 1.640
ethyl: CCCNS(=O)(=O)CCN; 1.641
isopropyl: CC(C)CNS(=O)(=O)CCN; 1.642
aminomethyl: NCCNS(=O)(=O)CCN; 1.643
nitro: NCCS(=O)(=O)NC[N+](=O)[O-]; 1.644
cyano: N#CCNS(=O)(=O)CCN; 1.646
chloro: NCCS(=O)(=O)NCCl; 1.647
acetoxy: CC(=O)OCNS(=O)(=O)CCN; 1.653